Geometry of C=CCc1ccc(C(F)(F)F)[nH]1, C8H8F3N, computed (gas phase, Å, at the energy minimum):

Rotational constants (GHz): 1.723, 0.535, 0.448

20
C=CCc1ccc(C(F)(F)F)[nH]1 C8H8F3N
C 2.0399 0.9960 -2.3834
C -1.2586 0.1823 1.2726
F -2.8315 1.8875 0.9362
F -2.7235 0.9690 2.8880
H 2.7144 0.1858 -0.5746
H -0.0351 -2.8317 0.8335
N -0.4653 0.3212 0.1654
C 1.0217 -1.0226 -1.3138
H 0.4369 -1.0558 -2.2358
H 1.5384 -1.9785 -1.2236
C 0.1176 -0.8794 -0.1315
C -1.1919 -1.1209 1.6932
C -0.3155 -1.7934 0.8019
C -1.9977 1.3329 1.8335
C 2.0120 0.1015 -1.3963
H -0.2846 1.1790 -0.3263
F -1.1766 2.3229 2.2270
H 2.7615 1.7997 -2.3940
H -1.7098 -1.5311 2.5414
H 1.3477 0.9357 -3.2135